Computed geometry and vibrations of CO[C@H](OC1CC1)[C@@H]1Cc2ncc(C(N)=O)cc2[C@@H](S(N)(=O)=O)C1, C15H21N3O5S (gas phase, Å, at the energy minimum):

45
CO[C@H](OC1CC1)[C@@H]1Cc2ncc(C(N)=O)cc2[C@@H](S(N)(=O)=O)C1
C -2.6596 -3.3815 -2.1278
O 1.3079 2.8492 2.7655
H -3.7166 -1.5744 -2.8411
C 2.5392 0.1884 2.1207
H -4.3565 2.1038 -2.1584
H -0.2595 1.3788 -0.9949
C -3.8465 1.1516 -2.2686
H 0.0545 -1.6409 -0.8355
H -3.5559 1.0188 -3.3152
H -1.3342 -0.6182 1.0291
H -1.9759 -2.7959 -4.1766
C -2.8301 -1.9170 -2.3227
C -1.7927 -2.6462 -3.1238
C 3.7399 -0.3855 1.7349
N 2.7590 -1.0724 -0.3438
C 0.1391 0.7868 1.6509
H -3.4293 -4.0409 -2.4967
H -0.7606 -2.4907 -2.8499
H -0.0931 0.5445 2.6896
O 0.5975 3.0606 0.3904
C 3.7914 -1.0122 0.4898
C -1.8301 0.1231 -1.6147
H -4.5234 0.3477 -1.9767
C 4.9724 -0.3646 2.5765
H -2.1902 -3.6811 -1.2037
N -1.0897 3.1033 2.2384
S 0.3748 2.5719 1.7144
H -1.6002 3.5807 1.5095
H -0.9880 3.6563 3.0770
N 5.0122 0.6027 3.5386
C 1.6048 -0.4967 0.0255
H -1.8781 1.0440 0.9218
H 4.4295 1.4160 3.4604
H 2.4306 0.6634 3.0857
C 1.4485 0.1485 1.2557
C -1.0258 0.3909 0.7475
O -2.7099 1.1938 -1.4305
H 0.8834 -0.5724 -1.9571
C -0.6293 0.3895 -0.7249
C 0.4702 -0.6351 -0.9500
H 5.8865 0.7033 4.0229
H -1.5298 0.0666 -2.6700
H 4.7144 -1.4776 0.1708
O 5.8697 -1.1711 2.4220
O -2.4206 -1.1103 -1.2548

Vibrational wavenumbers, cm⁻¹: 26, 37, 46, 52, 58, 60, 72, 88, 91, 126, 130, 163, 193, 197, 210, 226, 230, 247, 250, 282, 301, 315, 339, 365, 385, 395, 405, 415, 437, 461, 476, 478, 517, 525, 558, 562, 577, 586, 616, 626, 653, 710, 717, 748, 767, 772, 776, 809, 826, 849, 879, 898, 911, 943, 952, 962, 983, 994, 1016, 1022, 1050, 1060, 1073, 1081, 1093, 1099, 1110, 1134, 1146, 1147, 1170, 1173, 1183, 1184, 1196, 1200, 1208, 1224, 1238, 1245, 1251, 1259, 1287, 1296, 1309, 1326, 1345, 1373, 1381, 1388, 1397, 1410, 1422, 1430, 1441, 1461, 1479, 1482, 1499, 1499, 1505, 1510, 1526, 1590, 1610, 1631, 1651, 1759, 2982, 3006, 3026, 3050, 3069, 3082, 3084, 3097, 3126, 3142, 3148, 3153, 3158, 3196, 3199, 3242, 3254, 3535, 3591, 3650, 3721
Zero-point energy: 959 kJ/mol
Entropy at 298.15 K (vibrations below 60 cm^-1 counted as 60): 677.4 J/(mol K)
Rotational constants (GHz): 0.340, 0.140, 0.105